Conformers, calculated (gas phase, atoms numbered as in the SMILES, hydrogens last, machine-learned potential, ±0.4 kJ/mol)

CC(C)/C(=C\c1ccc(F)cc1)C1CC1:

| conformer | shape | energy above the lowest (kJ/mol) |
| --- | --- | --- |
| 1 | C1-C2-C4-C5 -124°; C4-C5-C6-C7 137°; C2-C4-C13-C14 158° | 0.00 |
| 2 | C1-C2-C4-C5 -108°; C4-C5-C6-C7 -135°; C2-C4-C13-C14 96° | 1.03 |
| 3 | C1-C2-C4-C5 92°; C4-C5-C6-C7 113°; C2-C4-C13-C14 159° | 13.26 |

CC(C)/C(=C/c1ccccc1)C1CC1:

| conformer | shape | energy above the lowest (kJ/mol) |
| --- | --- | --- |
| 1 | C1-C2-C4-C5 117°; C4-C5-C6-C7 -144°; C2-C4-C12-C13 -132° | 0.00 |
| 2 | C1-C2-C4-C5 122°; C4-C5-C6-C7 -141°; C2-C4-C12-C13 -145° | 3.31 |
| 3 | C1-C2-C4-C5 73°; C4-C5-C6-C7 38°; C2-C4-C12-C13 -138° | 5.88 |

CC(C)/C(=C/c1cccs1)C1CC1:

| conformer | shape | energy above the lowest (kJ/mol) |
| --- | --- | --- |
| 1 | C1-C2-C4-C5 -116°; C4-C5-C6-C7 -26°; C2-C4-C11-C12 58° | 0.00 |
| 2 | C1-C2-C4-C5 115°; C4-C5-C6-C7 -36°; C2-C4-C11-C12 71° | 4.43 |
| 3 | C1-C2-C4-C5 120°; C4-C5-C6-C7 154°; C2-C4-C11-C12 71° | 5.35 |